Distorted molecules, computed positions (Å), displacements from the relaxed shape (Å), forces (eV/Å, ±0.009) and work on the way back, half of force times distance (eV). Atoms in the order of the SMILES, hydrogens last

CC/C=C(/C(F)F)C1CC1

{"atoms": ["C", "C", "C", "C", "C", "F", "F", "C", "C", "C", "H", "H", "H", "H", "H", "H", "H", "H", "H", "H", "H", "H"],
 "positions": [[2.19, -0.44, -1.67], [1.91, 0.01, -0.31], [0.74, 0.94, -0.3], [-0.43, 0.75, 0.38], [-1.37, 1.99, 0.31], [-1.81, 2.36, 1.55], [-2.47, 1.7, -0.41], [-0.84, -0.35, 1.25], [-0.72, -1.76, 0.64], [-2.07, -1.14, 0.78], [2.48, 0.36, -2.42], [1.36, -0.99, -2.14], [3.1, -1.16, -1.65], [2.81, 0.51, 0.14], [1.71, -0.84, 0.44], [0.86, 1.89, -0.76], [-0.91, 2.91, -0.13], [-0.7, -0.26, 2.27], [-0.37, -2.55, 1.32], [-0.36, -1.9, -0.47], [-2.73, -1.45, 1.54], [-2.64, -0.86, -0.18]],
 "displacements": [[-0.03, 0.02, 0.02], [0.0, 0.0, -0.05], [-0.05, -0.05, -0.06], [-0.03, -0.09, 0.02], [-0.02, 0.0, 0.02], [-0.05, 0.02, 0.0], [0.02, 0.02, -0.02], [0.0, 0.0, 0.1], [-0.01, -0.02, 0.05], [0.0, -0.02, 0.03], [0.03, -0.02, -0.09], [-0.01, -0.01, -0.02], [0.02, -0.02, 0.05], [0.01, 0.01, -0.01], [0.02, 0.0, 0.06], [-0.11, -0.03, 0.01], [0.0, 0.04, 0.05], [0.0, -0.01, 0.06], [0.06, -0.02, 0.04], [-0.03, -0.06, -0.06], [-0.02, 0.02, 0.0], [-0.06, -0.05, -0.03]],
 "forces": [[2.55, -1.75, -2.6], [-0.23, 0.11, 2.6], [-1.22, -0.68, 1.9], [0.87, 2.99, -0.62], [0.77, -0.17, 0.09], [0.19, -0.37, -0.26], [-0.33, 0.02, -0.12], [-0.67, -1.39, -3.76], [0.79, -0.46, -1.34], [-0.72, 0.7, -1.37], [-0.39, -0.6, 1.16], [0.11, 0.11, 0.32], [-1.51, 1.1, -0.2], [-0.67, -0.13, -0.47], [0.2, 0.87, -1.28], [0.13, 0.42, -0.57], [-0.17, -0.96, 0.24], [0.22, 0.18, 1.94], [-0.39, 0.23, -0.39], [-0.46, 0.51, 2.43], [-0.38, -0.47, 0.61], [1.32, -0.24, 1.69]],
 "work": [[0.08], [0.06], [0.01], [0.15], [0.01], [0.01], [0.0], [0.19], [0.03], [0.03], [0.05], [0.0], [0.03], [0.0], [0.04], [0.02], [0.01], [-0.06], [0.02], [0.08], [0.0], [0.06]]}

Sum of the work: 0.84 eV. Energy above the relaxed shape: 0.86 eV

CS(=O)(=O)C[C@H](O)c1ccc(F)cc1

{"atoms": ["C", "S", "O", "O", "C", "C", "O", "C", "C", "C", "C", "F", "C", "C", "H", "H", "H", "H", "H", "H", "H", "H", "H", "H", "H"],
 "positions": [[2.88, -2.48, -1.18], [1.95, -2.06, 0.26], [1.15, -3.21, 0.62], [2.84, -1.5, 1.22], [0.84, -0.79, -0.29], [-0.22, -0.53, 0.8], [-1.2, -1.5, 0.84], [-0.96, 0.75, 0.47], [-0.39, 1.98, 0.81], [-1.02, 3.17, 0.49], [-2.23, 3.11, -0.18], [-2.86, 4.25, -0.5], [-2.83, 1.91, -0.52], [-2.18, 0.72, -0.19], [3.57, -3.26, -0.87], [3.42, -1.61, -1.52], [2.2, -2.86, -1.95], [1.44, 0.1, -0.48], [0.34, -1.12, -1.2], [0.29, -0.4, 1.76], [-0.65, -2.4, 0.98], [0.56, 2.01, 1.34], [-0.6, 4.13, 0.75], [-3.78, 1.91, -1.03], [-2.63, -0.23, -0.43]],
 "displacements": [[0.0, 0.0, 0.0], [0.0, 0.0, 0.0], [0.0, 0.0, 0.0], [0.0, 0.0, 0.0], [0.0, 0.0, 0.0], [0.0, 0.0, 0.0], [-0.05, 0.08, -0.02], [0.0, 0.0, 0.0], [0.0, 0.0, 0.0], [0.0, 0.0, 0.0], [0.0, 0.0, 0.0], [0.0, 0.0, 0.0], [0.0, 0.0, 0.0], [0.0, 0.0, 0.0], [0.0, 0.0, 0.0], [0.0, 0.0, 0.0], [0.0, 0.0, 0.0], [0.0, 0.0, 0.0], [0.0, 0.0, 0.0], [0.0, 0.0, 0.0], [0.0, 0.0, 0.0], [0.0, 0.0, 0.0], [0.0, 0.0, 0.0], [0.0, 0.0, 0.0], [0.0, 0.0, 0.0]],
 "forces": [[0.01, -0.01, 0.01], [0.04, 0.09, -0.05], [-0.13, -0.01, 0.04], [0.0, -0.01, 0.0], [0.0, -0.09, 0.0], [-0.03, 1.09, -0.12], [1.84, -4.12, 0.58], [0.27, 0.42, -0.05], [-0.02, 0.05, -0.03], [-0.03, 0.01, 0.0], [0.02, 0.0, 0.01], [-0.01, 0.01, 0.0], [0.04, 0.02, 0.03], [-0.02, -0.04, -0.01], [-0.01, 0.01, -0.01], [0.0, 0.0, 0.0], [0.0, -0.01, 0.0], [-0.02, -0.01, 0.02], [0.0, -0.01, -0.02], [0.01, -0.05, 0.03], [-1.95, 2.58, -0.42], [-0.01, 0.0, 0.0], [0.0, 0.02, 0.0], [-0.02, 0.0, -0.02], [0.01, 0.06, 0.0]],
 "work": [[0.0], [0.0], [0.0], [0.0], [0.0], [0.0], [0.22], [0.0], [0.0], [0.0], [0.0], [0.0], [0.0], [0.0], [0.0], [0.0], [0.0], [0.0], [0.0], [0.0], [0.0], [0.0], [0.0], [0.0], [0.0]]}

Sum of the work: 0.22 eV. Energy above the relaxed shape: 0.24 eV

C=C[C@H]1CC[C@H]1c1ccc(Cl)cc1

{"atoms": ["C", "C", "C", "C", "C", "C", "C", "C", "C", "C", "Cl", "C", "C", "H", "H", "H", "H", "H", "H", "H", "H", "H", "H", "H", "H", "H"],
 "positions": [[-2.43, -1.79, 0.54], [-1.56, -0.88, 0.91], [-1.56, 0.45, 1.11], [-1.29, 1.12, 2.36], [0.32, 1.24, 1.96], [-0.14, 1.11, 0.41], [0.65, 0.47, -0.65], [-0.02, -0.06, -1.76], [0.86, -0.66, -2.73], [2.14, -0.81, -2.54], [3.09, -1.7, -3.73], [2.8, -0.44, -1.46], [1.92, 0.2, -0.49], [-2.45, -2.79, 0.47], [-3.46, -1.22, 0.16], [-0.53, -1.53, 1.45], [-2.36, 0.9, 0.41], [-1.62, 2.09, 2.49], [-1.33, 0.49, 3.14], [0.92, 0.33, 2.27], [0.88, 2.2, 2.08], [-0.51, 2.23, 0.06], [-1.02, -0.03, -1.83], [0.29, -1.19, -3.65], [3.88, -0.71, -1.4], [2.47, 0.5, 0.38]],
 "displacements": [[0.07, -0.07, 0.02], [-0.06, 0.09, -0.06], [-0.06, -0.07, 0.16], [-0.14, -0.02, 0.03], [0.0, -0.01, 0.08], [0.03, -0.05, -0.01], [0.01, 0.03, -0.04], [-0.05, -0.01, 0.01], [0.09, 0.05, 0.01], [0.0, 0.08, 0.01], [0.03, 0.02, 0.02], [0.04, -0.03, -0.05], [-0.09, -0.04, -0.05], [0.0, 0.01, -0.09], [-0.07, 0.06, 0.06], [0.08, -0.08, 0.07], [0.06, 0.01, -0.08], [-0.01, -0.03, 0.04], [0.04, -0.04, -0.07], [0.03, -0.04, 0.11], [0.0, 0.06, -0.09], [-0.1, 0.07, 0.0], [0.01, -0.1, 0.08], [-0.01, -0.09, -0.02], [0.05, -0.15, -0.12], [-0.03, -0.11, -0.07]],
 "forces": [[-4.85, 5.26, -1.94], [4.74, -8.09, 3.39], [-0.73, 5.95, -6.09], [4.96, 0.23, -1.41], [-0.46, 0.22, -1.64], [-2.15, 2.58, 2.32], [-3.98, -0.21, -0.04], [5.28, -0.57, -1.2], [-8.34, -0.67, -2.09], [3.3, -2.13, -2.94], [-0.26, 0.1, -0.16], [0.19, 1.37, 3.45], [6.85, -0.86, 0.21], [0.62, -2.88, 0.0], [2.26, -1.79, 0.77], [-2.47, 2.1, -1.54], [0.35, -0.56, 1.49], [-1.33, 1.88, 0.34], [-0.83, -1.79, 3.32], [-0.69, 1.05, -0.16], [-0.49, -0.95, 0.6], [0.96, -2.65, 0.78], [-3.11, 0.09, -0.6], [1.71, 1.39, 2.04], [-1.21, 0.68, 0.58], [-0.31, 0.26, 0.51]],
 "work": [[0.37], [0.61], [0.67], [0.37], [0.07], [0.11], [0.02], [0.14], [0.4], [0.1], [0.0], [0.1], [0.3], [0.01], [0.11], [0.24], [0.05], [0.01], [0.1], [0.04], [0.06], [0.14], [0.04], [0.09], [0.12], [0.03]]}

Sum of the work: 4.30 eV. Energy above the relaxed shape: 4.54 eV